# Heats of reaction (calculated, isolated molecules, 298.15 K, ±3 kJ/mol)

| reaction | type | reaction enthalpy (kJ/mol) |
| --- | --- | --- |
| CCCNC(=O)OCOC + water (O) = CCCNC(=O)O + COCO | hydrolysis of the C(=O)-O bond | 4.7 |
| CCCNC(=O)OCOC + chlorine (ClCl) = CCCNC(=O)OCOCCl + hydrogen chloride (Cl) | chlorination of a saturated carbon | -131.0 |
| CCCNC(=O)OCOC + water (O) = CCCN + COCOC(=O)O | hydrolysis of the C(=O)-N bond | 40.5 |
| CCCNC(=O)OCOC + methane (C) = ethane (CC) + CCNC(=O)OCOC | exchange of groups with methane | 11.4 |
| CC(=O)OCC=CC(=O)CC(C)C + water (O) = CC(=O)OCC=CC(O)(O)CC(C)C | hydration of the carbonyl group | -6.5 |
| CC(=O)OCC=CC(=O)CC(C)C + hydrogen bromide (Br) = CC(=O)OCCC(Br)C(=O)CC(C)C | addition of hydrogen bromide to the C=C bond | -64.0 |
| CC(=O)OCC=CC(=O)CC(C)C + hydrogen ([H][H]) = CC(=O)OCC=CC(O)CC(C)C | hydrogenation of the C=O bond | -46.1 |
| CC(=O)OCC=CC(=O)CC(C)C + hydrogen chloride (Cl) = CC(=O)OCC(Cl)CC(=O)CC(C)C | addition of hydrogen chloride to the C=C bond | -57.2 |
| NC(F)CB(O)O + methane (C) = CCB(O)O + NCF | exchange of groups with methane | 51.6 |
| NC(F)CB(O)O + chlorine (ClCl) = NC(F)C(Cl)B(O)O + hydrogen chloride (Cl) | chlorination of a saturated carbon | -107.8 |
| NC(F)CB(O)O + chlorine (ClCl) = NC(F)(Cl)CB(O)O + hydrogen chloride (Cl) | chlorination of a saturated carbon | -127.7 |
| NC(F)CB(O)O + methane (C) = CB(O)O + CC(N)F | exchange of groups with methane | 19.8 |
| CC(=O)NC=CCc1ccncc1 + chlorine (ClCl) = CC(=O)NC=CC(Cl)c1ccncc1 + hydrogen chloride (Cl) | chlorination of a saturated carbon | -119.0 |
| CC(=O)NC=CCc1ccncc1 + hydrogen bromide (Br) = CC(=O)NC(Br)CCc1ccncc1 | addition of hydrogen bromide to the C=C bond | -65.6 |
| CC(=O)NC=CCc1ccncc1 + hydrogen ([H][H]) = CC(=O)NCCCc1ccncc1 | hydrogenation of the C=C bond | -111.9 |
| CC(=O)NC=CCc1ccncc1 + hydrogen bromide (Br) = CC(=O)NCC(Br)Cc1ccncc1 | addition of hydrogen bromide to the C=C bond | -69.2 |
| O=C(O)c1c[nH]c(Cc2ccccc2)n1 + methanol (CO) = COC(=O)c1c[nH]c(Cc2ccccc2)n1 + water (O) | esterification with methanol | -11.4 |
| O=C(O)c1c[nH]c(Cc2ccccc2)n1 + chlorine (ClCl) = O=C(O)c1c[nH]c(C(Cl)c2ccccc2)n1 + hydrogen chloride (Cl) | chlorination of a saturated carbon | -109.4 |
| O=C(O)c1c[nH]c(Cc2ccccc2)n1 + chlorine (ClCl) = O=C(O)c1c[nH]c(Cc2cccc(Cl)c2)n1 + hydrogen chloride (Cl) | chlorination of the aromatic ring | -120.8 |
| O=C(O)c1c[nH]c(Cc2ccccc2)n1 + methane (C) = toluene (Cc1ccccc1) + Cc1nc(C(=O)O)c[nH]1 | exchange of groups with methane | 13.8 |
| COC(=O)c1c[nH]c2cc(C3CC3)ccc12 + chlorine (ClCl) = COC(=O)c1c[nH]c2cc(C3CC3)c(Cl)cc12 + hydrogen chloride (Cl) | chlorination of the aromatic ring | -121.5 |
| COC(=O)c1c[nH]c2cc(C3CC3)ccc12 + hydrogen ([H][H]) = CCCc1ccc2c(C(=O)OC)c[nH]c2c1 | opening of the three-membered ring with hydrogen | -150.9 |
| COC(=O)c1c[nH]c2cc(C3CC3)ccc12 + chlorine (ClCl) = COC(=O)c1c(Cl)[nH]c2cc(C3CC3)ccc12 + hydrogen chloride (Cl) | chlorination of the aromatic ring | -108.7 |
| COC(=O)c1c[nH]c2cc(C3CC3)ccc12 + nitric acid (O[N+](=O)[O-]) = COC(=O)c1c[nH]c2cc(C3CC3)c([N+](=O)[O-])cc12 + water (O) | nitration of the aromatic ring with nitric acid | -119.7 |
| CS(=O)(=O)c1cc(S(C)(=O)=O)[nH]n1 + chlorine (ClCl) = CS(=O)(=O)c1cc(S(=O)(=O)CCl)n[nH]1 + hydrogen chloride (Cl) | chlorination of a saturated carbon | -94.9 |
| CS(=O)(=O)c1cc(S(C)(=O)=O)[nH]n1 + nitric acid (O[N+](=O)[O-]) = CS(=O)(=O)c1n[nH]c(S(C)(=O)=O)c1[N+](=O)[O-] + water (O) | nitration of the aromatic ring with nitric acid | -80.2 |
| CS(=O)(=O)c1cc(S(C)(=O)=O)[nH]n1 + chlorine (ClCl) = CS(=O)(=O)c1cc(S(=O)(=O)CCl)[nH]n1 + hydrogen chloride (Cl) | chlorination of a saturated carbon | -92.9 |
| CS(=O)(=O)c1cc(S(C)(=O)=O)[nH]n1 + chlorine (ClCl) = CS(=O)(=O)c1n[nH]c(S(C)(=O)=O)c1Cl + hydrogen chloride (Cl) | chlorination of the aromatic ring | -92.9 |
| O=C(NCCO)NOC(F)(F)F + methane (C) = CCNC(=O)NOC(F)(F)F + methanol (CO) | exchange of groups with methane | 25.3 |
| O=C(NCCO)NOC(F)(F)F + methane (C) = ethanol (CCO) + CNC(=O)NOC(F)(F)F | exchange of groups with methane | 21.7 |
| O=C(NCCO)NOC(F)(F)F + water (O) = NOC(F)(F)F + O=C(O)NCCO | hydrolysis of the C(=O)-N bond | -5.1 |
| O=C(NCCO)NOC(F)(F)F + water (O) = ethanolamine (NCCO) + O=C(O)NOC(F)(F)F | hydrolysis of the C(=O)-N bond | 35.9 |